Isomers (calculated, isolated molecules, 298.15 K)

C6H12NO2P (±0.8 kJ/mol)

| isomer | relative enthalpy (kJ/mol) |
| --- | --- |
| CP(C)C(=O)/C=C/[C@@H](N)O | 3.2 |
| CP(C)C(=O)/C=C\[C@@H](N)O | 0.0 |

C4H7N5O3S (±2 kJ/mol)

| isomer | relative enthalpy (kJ/mol) |
| --- | --- |
| OCCO/N=C(/NO)c1nnns1 | 354.1 |
| NS(=O)(=O)C(=O)NNc1ccn[nH]1 | 33.9 |
| NCNS(=O)(=O)c1nnc(C=O)[nH]1 | 0.0 |

C8H10O4 (±2 kJ/mol)

| isomer | relative enthalpy (kJ/mol) |
| --- | --- |
| CC(=O)OCC#CCOC(C)=O | 143.8 |
| C#CC[C@@H](CC(=O)OC)C(=O)O | 101.3 |
| C=CC(=O)/C=C/[C@@H](O)CC(=O)O | 76.0 |
| COC(=O)/C=C/C(=O)CC(C)=O | 64.4 |
| C=C[C@@H]1C[C@@H](OC(C)=O)OC1=O | 0.0 |